**Bond dissociation enthalpies, computed (isolated molecules, 298.15 K, some bonds left out, machine-learned potential, ±0.6 kcal/mol)**

C=CC(NC(=O)c1ccccc1)C1CC1

bond: radicals formed | bond dissociation enthalpy (kcal/mol)
C-C: vinyl radical ([CH]=C) + O=C(N[CH]C1CC1)c1ccccc1 | 92.8
C-N: C=C[CH]C1CC1 + [NH]C(=O)c1ccccc1 | 79.1
C-N: C=CC([NH])C1CC1 + O=[C]c1ccccc1 | 96.8
C-C: C=CC(N[C]=O)C1CC1 + phenyl radical ([c]1ccccc1) | 101.0
C-C: C=C[CH]NC(=O)c1ccccc1 + [CH]1CC1 | 78.9
C-H: [CH]=CC(NC(=O)c1ccccc1)C1CC1 + hydrogen atom ([H]) | 110.6
C-H: C=[C]C(NC(=O)c1ccccc1)C1CC1 + hydrogen atom ([H]) | 108.9
C-H: C=C[C](NC(=O)c1ccccc1)C1CC1 + hydrogen atom ([H]) | 81.1
N-H: C=CC([N]C(=O)c1ccccc1)C1CC1 + hydrogen atom ([H]) | 105.8
C-H: C=CC(NC(=O)c1[c]cccc1)C1CC1 + hydrogen atom ([H]) | 110.6
C-H: C=CC(NC(=O)c1c[c]ccc1)C1CC1 + hydrogen atom ([H]) | 112.8
C-H: C=CC(NC(=O)c1cc[c]cc1)C1CC1 + hydrogen atom ([H]) | 113.3
C-H: C=CC(NC(=O)c1ccccc1)[C]1CC1 + hydrogen atom ([H]) | 107.0
C-H: C=CC(NC(=O)c1ccccc1)C1[CH]C1 + hydrogen atom ([H]) | 109.5

C=CC(NC(=O)c1ccccc1)OC

C-C: vinyl radical ([CH]=C) + CO[CH]NC(=O)c1ccccc1 | 96.2
C-N: C=C[CH]OC + [NH]C(=O)c1ccccc1 | 80.5
C-N: C=CC([NH])OC + O=[C]c1ccccc1 | 97.6
C-C: C=CC(N[C]=O)OC + phenyl radical ([c]1ccccc1) | 100.9
C-O: C=C[CH]NC(=O)c1ccccc1 + methoxy radical (C[O]) | 69.9
C-O: C=CC([O])NC(=O)c1ccccc1 + methyl radical ([CH3]) | 85.7
C-H: [CH]=CC(NC(=O)c1ccccc1)OC + hydrogen atom ([H]) | 111.9
C-H: C=[C]C(NC(=O)c1ccccc1)OC + hydrogen atom ([H]) | 110.6
C-H: C=C[C](NC(=O)c1ccccc1)OC + hydrogen atom ([H]) | 85.2
N-H: C=CC([N]C(=O)c1ccccc1)OC + hydrogen atom ([H]) | 110.7
C-H: C=CC(NC(=O)c1[c]cccc1)OC + hydrogen atom ([H]) | 110.8
C-H: C=CC(NC(=O)c1c[c]ccc1)OC + hydrogen atom ([H]) | 112.8
C-H: C=CC(NC(=O)c1cc[c]cc1)OC + hydrogen atom ([H]) | 112.9
C-H: [CH2]OC(C=C)NC(=O)c1ccccc1 + hydrogen atom ([H]) | 97.1

C=CC(NC(=O)c1ccccc1)S(C)(=O)=O

C-C: vinyl radical ([CH]=C) + CS(=O)(=O)[CH]NC(=O)c1ccccc1 | 93.4
C-N: C=C[CH]S(C)(=O)=O + [NH]C(=O)c1ccccc1 | 82.6
C-N: C=CC([NH])S(C)(=O)=O + O=[C]c1ccccc1 | 96.4
C-C: C=CC(N[C]=O)S(C)(=O)=O + phenyl radical ([c]1ccccc1) | 103.3
C-S: C=C[CH]NC(=O)c1ccccc1 + C[S](=O)=O | 52.3
C-H: [CH]=CC(NC(=O)c1ccccc1)S(C)(=O)=O + hydrogen atom ([H]) | 111.5
C-H: C=[C]C(NC(=O)c1ccccc1)S(C)(=O)=O + hydrogen atom ([H]) | 110.2
C-H: C=C[C](NC(=O)c1ccccc1)S(C)(=O)=O + hydrogen atom ([H]) | 85.9
N-H: C=CC([N]C(=O)c1ccccc1)S(C)(=O)=O + hydrogen atom ([H]) | 109.2
C-H: C=CC(NC(=O)c1[c]cccc1)S(C)(=O)=O + hydrogen atom ([H]) | 111.0
C-H: C=CC(NC(=O)c1c[c]ccc1)S(C)(=O)=O + hydrogen atom ([H]) | 113.1
C-H: C=CC(NC(=O)c1cc[c]cc1)S(C)(=O)=O + hydrogen atom ([H]) | 113.0
C-H: [CH2]S(=O)(=O)C(C=C)NC(=O)c1ccccc1 + hydrogen atom ([H]) | 104.3

C=CC(NC(=O)c1ccccc1)c1ccccc1

C-C: vinyl radical ([CH]=C) + O=C(N[CH]c1ccccc1)c1ccccc1 | 82.3
C-N: C=C[CH]c1ccccc1 + [NH]C(=O)c1ccccc1 | 72.5
C-N: C=CC([NH])c1ccccc1 + O=[C]c1ccccc1 | 96.6
C-C: C=CC(N[C]=O)c1ccccc1 + phenyl radical ([c]1ccccc1) | 101.2
C-C: C=C[CH]NC(=O)c1ccccc1 + phenyl radical ([c]1ccccc1) | 81.9
C-H: [CH]=CC(NC(=O)c1ccccc1)c1ccccc1 + hydrogen atom ([H]) | 111.0
C-H: C=[C]C(NC(=O)c1ccccc1)c1ccccc1 + hydrogen atom ([H]) | 109.4
C-H: C=C[C](NC(=O)c1ccccc1)c1ccccc1 + hydrogen atom ([H]) | 77.8
N-H: C=CC([N]C(=O)c1ccccc1)c1ccccc1 + hydrogen atom ([H]) | 105.4
C-H: C=CC(NC(=O)c1[c]cccc1)c1ccccc1 + hydrogen atom ([H]) | 110.8
C-H: C=CC(NC(=O)c1c[c]ccc1)c1ccccc1 + hydrogen atom ([H]) | 112.8
C-H: C=CC(NC(=O)c1cc[c]cc1)c1ccccc1 + hydrogen atom ([H]) | 112.8
C-H: C=CC(NC(=O)c1ccccc1)c1[c]cccc1 + hydrogen atom ([H]) | 112.4
C-H: C=CC(NC(=O)c1ccccc1)c1c[c]ccc1 + hydrogen atom ([H]) | 112.5
C-H: C=CC(NC(=O)c1ccccc1)c1cc[c]cc1 + hydrogen atom ([H]) | 112.8

C=CC(NC(C)=O)NC(=O)c1ccccc1

C-C: vinyl radical ([CH]=C) + CC(=O)N[CH]NC(=O)c1ccccc1 | 89.8
C-N: C=C[CH]NC(=O)c1ccccc1 + CC([NH])=O | 77.9
C-N: C=CC([NH])NC(=O)c1ccccc1 + acetyl radical (C[C]=O) | 97.4
C-C: C=CC(N[C]=O)NC(=O)c1ccccc1 + methyl radical ([CH3]) | 88.9
C-N: C=C[CH]NC(C)=O + [NH]C(=O)c1ccccc1 | 77.0
C-N: C=CC([NH])NC(C)=O + O=[C]c1ccccc1 | 97.4
C-C: C=CC(N[C]=O)NC(C)=O + phenyl radical ([c]1ccccc1) | 102.2
C-H: [CH]=CC(NC(C)=O)NC(=O)c1ccccc1 + hydrogen atom ([H]) | 111.3
C-H: C=[C]C(NC(C)=O)NC(=O)c1ccccc1 + hydrogen atom ([H]) | 110.3
C-H: C=C[C](NC(C)=O)NC(=O)c1ccccc1 + hydrogen atom ([H]) | 78.6
N-H: C=CC([N]C(C)=O)NC(=O)c1ccccc1 + hydrogen atom ([H]) | 108.9
C-H: [CH2]C(=O)NC(C=C)NC(=O)c1ccccc1 + hydrogen atom ([H]) | 98.4
N-H: C=CC([N]C(=O)c1ccccc1)NC(C)=O + hydrogen atom ([H]) | 108.0
C-H: C=CC(NC(C)=O)NC(=O)c1[c]cccc1 + hydrogen atom ([H]) | 111.1
C-H: C=CC(NC(C)=O)NC(=O)c1c[c]ccc1 + hydrogen atom ([H]) | 112.9
C-H: C=CC(NC(C)=O)NC(=O)c1cc[c]cc1 + hydrogen atom ([H]) | 112.8

C=CCNC(=O)c1ccccc1

C-C: vinyl radical ([CH]=C) + [CH2]NC(=O)c1ccccc1 | 93.4
C-N: allyl radical ([CH2]C=C) + [NH]C(=O)c1ccccc1 | 79.5
C-N: C=CC[NH] + O=[C]c1ccccc1 | 96.4
C-C: C=CCN[C]=O + phenyl radical ([c]1ccccc1) | 101.0
C-H: [CH]=CCNC(=O)c1ccccc1 + hydrogen atom ([H]) | 111.5
C-H: C=[C]CNC(=O)c1ccccc1 + hydrogen atom ([H]) | 109.3
C-H: C=C[CH]NC(=O)c1ccccc1 + hydrogen atom ([H]) | 79.1
N-H: C=CC[N]C(=O)c1ccccc1 + hydrogen atom ([H]) | 106.7
C-H: C=CCNC(=O)c1[c]cccc1 + hydrogen atom ([H]) | 110.7
C-H: C=CCNC(=O)c1c[c]ccc1 + hydrogen atom ([H]) | 112.8
C-H: C=CCNC(=O)c1cc[c]cc1 + hydrogen atom ([H]) | 112.9